**Bond dissociation enthalpies, computed (isolated molecules, 298.15 K, some bonds left out, ±0.5 kcal/mol)**

**CC(=O)OCC=CC(=O)CN**

| bond | radicals formed | bond dissociation enthalpy (kcal/mol) |
| --- | --- | --- |
| C-C | methyl radical, [CH3] + NCC(=O)C=CCO[C]=O | 94.7 |
| C-O | acetyl radical, C[C]=O + NCC(=O)C=CC[O] | 99.7 |
| C-O | CC([O])=O + [CH2]C=CC(=O)CN | 70.6 |
| C-C | [CH2]OC(C)=O + [CH]=CC(=O)CN | 99.9 |
| C-C | [CH]=CCOC(C)=O + NC[C]=O | 96.3 |
| C-C | CC(=O)OCC=C[C]=O + [CH2]N | 77.2 |
| C-N | [CH2]C(=O)C=CCOC(C)=O + amino radical, [NH2] | 81.1 |
| C-H | [CH2]C(=O)OCC=CC(=O)CN + hydrogen atom, [H] | 99.4 |
| C-H | CC(=O)O[CH]C=CC(=O)CN + hydrogen atom, [H] | 80.8 |
| C-H | CC(=O)OC[C]=CC(=O)CN + hydrogen atom, [H] | 109.7 |
| C-H | CC(=O)OCC=[C]C(=O)CN + hydrogen atom, [H] | 111.8 |
| C-H | CC(=O)OCC=CC(=O)[CH]N + hydrogen atom, [H] | 74.7 |
| N-H | CC(=O)OCC=CC(=O)C[NH] + hydrogen atom, [H] | 100.3 |

**CN(Cc1ccccc1)C(=O)CN**

| bond | radicals formed | bond dissociation enthalpy (kcal/mol) |
| --- | --- | --- |
| C-N | methyl radical, [CH3] + NCC(=O)[N]Cc1ccccc1 | 89.1 |
| C-N | C[N]C(=O)CN + benzyl radical, [CH2]c1ccccc1 | 77.8 |
| C-C | [CH2]N(C)C(=O)CN + phenyl radical, [c]1ccccc1 | 95.1 |
| C-N | C[N]Cc1ccccc1 + NC[C]=O | 91.2 |
| C-C | CN([C]=O)Cc1ccccc1 + [CH2]N | 78.8 |
| C-N | [CH2]C(=O)N(C)Cc1ccccc1 + amino radical, [NH2] | 83.2 |
| C-H | [CH2]N(Cc1ccccc1)C(=O)CN + hydrogen atom, [H] | 92.6 |
| C-H | CN([CH]c1ccccc1)C(=O)CN + hydrogen atom, [H] | 86.2 |
| C-H | CN(Cc1[c]cccc1)C(=O)CN + hydrogen atom, [H] | 112.4 |
| C-H | CN(Cc1c[c]ccc1)C(=O)CN + hydrogen atom, [H] | 112.5 |
| C-H | CN(Cc1cc[c]cc1)C(=O)CN + hydrogen atom, [H] | 112.8 |
| C-H | CN(Cc1ccccc1)C(=O)[CH]N + hydrogen atom, [H] | 81.1 |
| N-H | CN(Cc1ccccc1)C(=O)C[NH] + hydrogen atom, [H] | 99.7 |

**O=S(=O)(NC1CCCC1)C1CCCCN1**

| bond | radicals formed | bond dissociation enthalpy (kcal/mol) |
| --- | --- | --- |
| N-S | O=[S](=O)C1CCCCN1 + [NH]C1CCCC1 | 67.9 |
| C-N | [NH]S(=O)(=O)C1CCCCN1 + [CH]1CCCC1 | 87.5 |
| C-S | O=[S](=O)NC1CCCC1 + [CH]1CCCCN1 | 67.4 |
| N-H | O=S(=O)([N]C1CCCC1)C1CCCCN1 + hydrogen atom, [H] | 98.7 |
| C-H | O=S(=O)(N[C]1CCCC1)C1CCCCN1 + hydrogen atom, [H] | 93.0 |
| C-H | O=S(=O)(NC1[CH]CCC1)C1CCCCN1 + hydrogen atom, [H] | 96.5 |
| C-H | O=S(=O)(NC1C[CH]CC1)C1CCCCN1 + hydrogen atom, [H] | 95.7 |
| C-H | O=S(=O)(NC1CCCC1)[C]1CCCCN1 + hydrogen atom, [H] | 87.1 |
| C-H | O=S(=O)(NC1CCCC1)C1C[CH]CCN1 + hydrogen atom, [H] | 98.6 |
| C-H | O=S(=O)(NC1CCCC1)C1CC[CH]CN1 + hydrogen atom, [H] | 100.4 |
| C-H | O=S(=O)(NC1CCCC1)C1CCC[CH]N1 + hydrogen atom, [H] | 93.3 |
| N-H | O=S(=O)(NC1CCCC1)C1CCCC[N]1 + hydrogen atom, [H] | 96.3 |

**CC1CCN(F)C(=O)C1**

| bond | radicals formed | bond dissociation enthalpy (kcal/mol) |
| --- | --- | --- |
| C-C | methyl radical, [CH3] + O=C1C[CH]CCN1F | 89.6 |
| F-N | CC1CC[N]C(=O)C1 + fluorine atom, [F] | 71.8 |
| C-H | [CH2]C1CCN(F)C(=O)C1 + hydrogen atom, [H] | 102.3 |
| C-H | C[C]1CCN(F)C(=O)C1 + hydrogen atom, [H] | 97.4 |
| C-H | CC1[CH]CN(F)C(=O)C1 + hydrogen atom, [H] | 100.9 |
| C-H | CC1C[CH]N(F)C(=O)C1 + hydrogen atom, [H] | 94.6 |
| C-H | CC1[CH]C(=O)N(F)CC1 + hydrogen atom, [H] | 95.0 |

**O=C(Nc1ccco1)NC1CC1**

| bond | radicals formed | bond dissociation enthalpy (kcal/mol) |
| --- | --- | --- |
| C-N | O=[C]NC1CC1 + [NH]c1ccco1 | 70.9 |
| C-N | [NH]C(=O)NC1CC1 + [c]1ccco1 | 114.2 |
| C-N | O=[C]Nc1ccco1 + [NH]C1CC1 | 91.1 |
| C-N | [NH]C(=O)Nc1ccco1 + [CH]1CC1 | 99.0 |
| N-H | O=C([N]c1ccco1)NC1CC1 + hydrogen atom, [H] | 81.3 |
| C-H | O=C(Nc1[c]cco1)NC1CC1 + hydrogen atom, [H] | 121.9 |
| C-H | O=C(Nc1c[c]co1)NC1CC1 + hydrogen atom, [H] | 119.6 |
| C-H | O=C(Nc1cc[c]o1)NC1CC1 + hydrogen atom, [H] | 120.3 |
| N-H | O=C([N]C1CC1)Nc1ccco1 + hydrogen atom, [H] | 95.0 |
| C-H | O=C(N[C]1CC1)Nc1ccco1 + hydrogen atom, [H] | 100.5 |
| C-H | O=C(Nc1ccco1)NC1[CH]C1 + hydrogen atom, [H] | 109.7 |

**CSCC(C)(C)SC**

| bond | radicals formed | bond dissociation enthalpy (kcal/mol) |
| --- | --- | --- |
| C-S | methyl radical, [CH3] + CSC(C)(C)C[S] | 72.5 |
| C-S | C[S] + [CH2]C(C)(C)SC | 71.3 |
| C-C | [CH2]SC + CS[C](C)C | 74.2 |
| C-C | CSC[C](C)SC + methyl radical, [CH3] | 80.2 |
| C-S | CSC[C](C)C + C[S] | 68.7 |
| C-S | CSCC(C)(C)[S] + methyl radical, [CH3] | 73.4 |
| C-H | [CH2]SCC(C)(C)SC + hydrogen atom, [H] | 93.4 |
| C-H | CS[CH]C(C)(C)SC + hydrogen atom, [H] | 90.9 |
| C-H | [CH2]C(C)(CSC)SC + hydrogen atom, [H] | 100.8 |
| C-H | [CH2]SC(C)(C)CSC + hydrogen atom, [H] | 93.3 |

**O=C(C=CCO)C1CO1**

| bond | radicals formed | bond dissociation enthalpy (kcal/mol) |
| --- | --- | --- |
| C-C | O=[C]C1CO1 + [CH]=CCO | 98.6 |
| C-C | [CH]=CC(=O)C1CO1 + [CH2]O | 99.4 |
| C-O | [CH2]C=CC(=O)C1CO1 + hydroxyl radical, [OH] | 77.6 |
| C-C | O=[C]C=CCO + [CH]1CO1 | 88.5 |
| C-H | O=C([C]=CCO)C1CO1 + hydrogen atom, [H] | 109.8 |
| C-H | O=C(C=[C]CO)C1CO1 + hydrogen atom, [H] | 106.4 |
| C-H | O=C(C=C[CH]O)C1CO1 + hydrogen atom, [H] | 66.7 |
| O-H | [O]CC=CC(=O)C1CO1 + hydrogen atom, [H] | 105.5 |
| C-H | O=C(C=CCO)[C]1CO1 + hydrogen atom, [H] | 97.3 |
| C-H | O=C(C=CCO)C1[CH]O1 + hydrogen atom, [H] | 103.8 |

**NCc1nc([N+](=O)[O-])cs1**

| bond | radicals formed | bond dissociation enthalpy (kcal/mol) |
| --- | --- | --- |
| C-N | amino radical, [NH2] + [CH2]c1nc([N+](=O)[O-])cs1 | 73.4 |
| C-C | [CH2]N + O=[N+]([O-])c1cs[c]n1 | 98.5 |
| N-H | [NH]Cc1nc([N+](=O)[O-])cs1 + hydrogen atom, [H] | 99.4 |
| C-H | N[CH]c1nc([N+](=O)[O-])cs1 + hydrogen atom, [H] | 75.6 |
| C-H | NCc1nc([N+](=O)[O-])[c]s1 + hydrogen atom, [H] | 119.3 |
| C-N | NCc1n[c]cs1 + O=[N+][O-] | 71.2 |